## Bonds broken and formed, calculated (isolated molecules, 298.15 K, bond dissociation enthalpies in kJ/mol, machine-learned potential, ±2 kJ/mol)

C1=CC(Oc2ccccc2)CO1 + hydrogen, [H][H] -> benzene, c1ccccc1 + OC1C=COC1; broken C-O in C1=CC(Oc2ccccc2)CO1 425.6, H-H in hydrogen, [H][H] 435.4; formed C-H in benzene, c1ccccc1 471.0, O-H in OC1C=COC1 445.9; ΔH 861.0 - 916.9 = -55.9 kJ/mol

C1=CC(c2ccco2)CO1 + methane, C -> CC1C=COC1 + furan, c1ccoc1; broken C-C in C1=CC(c2ccco2)CO1 392.1, C-H in methane, C 438.0; formed C-C in CC1C=COC1 301.0, C-H in furan, c1ccoc1 501.7; ΔH 830.1 - 802.7 = 27.4 kJ/mol

C1=COCC1 + chlorine, ClCl -> hydrogen chloride, Cl + ClC1C=COC1; broken H-C in C1=COCC1 344.4, Cl-Cl in chlorine, ClCl 242.0; formed H-Cl in hydrogen chloride, Cl 431.1, C-Cl in ClC1C=COC1 286.0; ΔH 586.4 - 717.1 = -130.7 kJ/mol